## Electron affinities of radicals, computed (gas phase, 298.15 K, ±2 kJ/mol)

radical: anion; electron affinity (kJ/mol)
- [CH2]C(=O)NCOc1cccc(F)c1: [CH2-]C(=O)NCOc1cccc(F)c1; 201.6
- CC(=O)[N]COc1cccc(F)c1: CC(=O)[N-]COc1cccc(F)c1; 317.5